Reaction enthalpies from bond strengths, calculated (isolated molecules, 298.15 K, bond dissociation enthalpies in kcal/mol, from a machine-learned potential, ±0.5 kcal/mol)

CC(N)(O)c1cccs1 + chlorine, ClCl → CC(N)(O)Cl + 2-chlorothiophene, Clc1cccs1
Broken: C-C in CC(N)(O)c1cccs1 103.8, Cl-Cl in chlorine, ClCl 57.8
Formed: C-Cl in CC(N)(O)Cl 84.2, C-Cl in 2-chlorothiophene, Clc1cccs1 97.8
ΔH = 161.6 - 182.0 = -20.4 kcal/mol

CC(N)(O)c1ccncc1 + chlorine, ClCl → CC(N)(O)c1ccnc(Cl)c1 + hydrogen chloride, Cl
Broken: C-H in CC(N)(O)c1ccncc1 107.9, Cl-Cl in chlorine, ClCl 57.8
Formed: C-Cl in CC(N)(O)c1ccnc(Cl)c1 93.6, H-Cl in hydrogen chloride, Cl 103.0
ΔH = 165.7 - 196.6 = -30.9 kcal/mol

CCC(N)(O)CCC#N + water, O → ethanol, CCO + N#CCCC(N)O
Broken: C-C in CCC(N)(O)CCC#N 84.8, O-H in water, O 118.6
Formed: C-O in ethanol, CCO 93.9, C-H in N#CCCC(N)O 94.5
ΔH = 203.4 - 188.4 = 15.0 kcal/mol